Proton affinities (calculated, gas phase, 298.15 K, from a machine-learned potential, ±0.02 eV)

**O=CCC=CCl**

ion formed     atom  proton affinity (eV)
[OH+]=CCC=CCl  O     8.165

**O=CCC=CF**

ion formed    atom  proton affinity (eV)
[OH+]=CCC=CF  O     8.181

**O=CCC=COC(F)(F)F**

ion formed            atom  proton affinity (eV)
[OH+]=CCC=COC(F)(F)F  O     8.112

**O=CCC=COc1ccccc1**

ion formed            atom  proton affinity (eV)
[OH+]=CCC=COc1ccccc1  O     8.872